**Bonds broken and formed, computed (isolated molecules, 298.15 K, bond dissociation enthalpies in kcal/mol, ±0.5 kcal/mol)**

O=C(C1CC1)C(F)(F)F + CCl → CC(=O)C(F)(F)F + ClC1CC1
Broken: C-C in O=C(C1CC1)C(F)(F)F 100.5, C-Cl in CCl 83.6
Formed: C-C in CC(=O)C(F)(F)F 89.3, C-Cl in ClC1CC1 91.7
ΔH = 184.1 - 181.0 = 3.1 kcal/mol